**Bond dissociation enthalpies (calculated, isolated molecules, 298.15 K, some bonds left out, from a machine-learned potential, ±0.02 eV)**

CCOC1OCCS1

bond: radicals formed, bond dissociation enthalpy (eV)
C-O: CC[O] + [CH]1OCCS1, 3.710
C-C: methyl radical ([CH3]) + [CH2]OC1OCCS1, 3.845
C-H: CCOC1OC[CH]S1 + hydrogen atom ([H]), 4.044
C-H: CCO[C]1OCCS1 + hydrogen atom ([H]), 4.101
C-H: C[CH]OC1OCCS1 + hydrogen atom ([H]), 4.169
C-H: CCOC1O[CH]CS1 + hydrogen atom ([H]), 4.186
C-H: [CH2]COC1OCCS1 + hydrogen atom ([H]), 4.447

FC1CCN(Cc2ccccc2)CC1

C-N: FC1CC[N]CC1 + benzyl radical ([CH2]c1ccccc1), 3.023
C-H: FC1CCN([CH]c2ccccc2)CC1 + hydrogen atom ([H]), 3.664
C-H: FC1C[CH]N(Cc2ccccc2)CC1 + hydrogen atom ([H]), 4.021
C-C: [CH2]N1CCC(F)CC1 + phenyl radical ([c]1ccccc1), 4.143
C-H: F[C]1CCN(Cc2ccccc2)CC1 + hydrogen atom ([H]), 4.326
C-H: FC1[CH]CN(Cc2ccccc2)CC1 + hydrogen atom ([H]), 4.395
C-H: FC1CCN(Cc2c[c]ccc2)CC1 + hydrogen atom ([H]), 4.871
C-H: FC1CCN(Cc2cc[c]cc2)CC1 + hydrogen atom ([H]), 4.889
C-H: FC1CCN(Cc2[c]cccc2)CC1 + hydrogen atom ([H]), 4.910
C-F: fluorine atom ([F]) + [CH]1CCN(Cc2ccccc2)CC1, 5.002

Cc1cn[nH]c1

C-H: [CH2]c1cn[nH]c1 + hydrogen atom ([H]), 3.953
N-H: CC1=C[N]N=C1 + hydrogen atom ([H]), 4.584
C-C: methyl radical ([CH3]) + [c]1cn[nH]c1, 4.783
C-H: Cc1[c]n[nH]c1 + hydrogen atom ([H]), 5.077
C-H: Cc1[c][nH]nc1 + hydrogen atom ([H]), 5.182

COC(=O)C(NC(=O)c1ccccc1)SC

C-S: COC(=O)[CH]NC(=O)c1ccccc1 + C[S], 2.407
C-S: COC(=O)C([S])NC(=O)c1ccccc1 + methyl radical ([CH3]), 3.265
C-N: COC(=O)[CH]SC + [NH]C(=O)c1ccccc1, 3.491
C-C: CO[C]=O + CS[CH]NC(=O)c1ccccc1, 3.589
C-O: methyl radical ([CH3]) + CSC(NC(=O)c1ccccc1)C([O])=O, 3.602
C-H: COC(=O)[C](NC(=O)c1ccccc1)SC + hydrogen atom ([H]), 3.617
C-H: [CH2]SC(NC(=O)c1ccccc1)C(=O)OC + hydrogen atom ([H]), 4.121
C-N: COC(=O)C([NH])SC + O=[C]c1ccccc1, 4.140
C-H: [CH2]OC(=O)C(NC(=O)c1ccccc1)SC + hydrogen atom ([H]), 4.347
C-O: methoxy radical (C[O]) + CSC([C]=O)NC(=O)c1ccccc1, 4.390
C-C: COC(=O)C(N[C]=O)SC + phenyl radical ([c]1ccccc1), 4.435
N-H: COC(=O)C([N]C(=O)c1ccccc1)SC + hydrogen atom ([H]), 4.641
C-H: COC(=O)C(NC(=O)c1[c]cccc1)SC + hydrogen atom ([H]), 4.822
C-H: COC(=O)C(NC(=O)c1c[c]ccc1)SC + hydrogen atom ([H]), 4.902
C-H: COC(=O)C(NC(=O)c1cc[c]cc1)SC + hydrogen atom ([H]), 4.907

O=C1CCC(C2CC2)CC1C1CC1

C-H: O=C1CCC(C2CC2)C[C]1C1CC1 + hydrogen atom ([H]), 3.699
C-C: O=C1[CH]CC(C2CC2)CC1 + [CH]1CC1, 3.893
C-H: O=C1[CH]CC(C2CC2)CC1C1CC1 + hydrogen atom ([H]), 3.994
C-H: O=C1CC[C](C2CC2)CC1C1CC1 + hydrogen atom ([H]), 4.177
C-C: O=C1CC[CH]CC1C1CC1 + [CH]1CC1, 4.270
C-H: O=C1C[CH]C(C2CC2)CC1C1CC1 + hydrogen atom ([H]), 4.292
C-H: O=C1CCC(C2CC2)[CH]C1C1CC1 + hydrogen atom ([H]), 4.305
C-H: O=C1CCC([C]2CC2)CC1C1CC1 + hydrogen atom ([H]), 4.607
C-H: O=C1CCC(C2CC2)CC1[C]1CC1 + hydrogen atom ([H]), 4.659
C-H: O=C1CCC(C2[CH]C2)CC1C1CC1 + hydrogen atom ([H]), 4.721
C-H: O=C1CCC(C2CC2)CC1C1[CH]C1 + hydrogen atom ([H]), 4.732

2-hydroxythiophene (Oc1cccs1)

O-H: [O]c1cccs1 + hydrogen atom ([H]), 3.071
C-O: hydroxyl radical ([OH]) + [c]1cccs1, 4.794
C-H: Oc1c[c]cs1 + hydrogen atom ([H]), 4.989
C-H: Oc1[c]ccs1 + hydrogen atom ([H]), 5.045
C-H: Oc1cc[c]s1 + hydrogen atom ([H]), 5.115